Enthalpies of isomers of C7H8N2 (computed, gas phase, 298.15 K, ±0.19 kcal/mol):

isomer	enthalpy above the lowest of these (kcal/mol)
N#C[C@H]1CC[C@H](C#N)C1	0.0
N#C[C@H]1CC[C@@H](C#N)C1	0.6